Conformers of O=CN1CCN(C=O)CC1 (computed, gas phase, atoms numbered as in the SMILES, hydrogens last, from a machine-learned potential, ±0.004 eV)

{"conformer": "1", "shape": "O1-C2-N3-C4 -177°; C5-N6-C7-O8 2°", "delta_e_ev": 0.000}
{"conformer": "2", "shape": "O1-C2-N3-C4 -178°; C5-N6-C7-O8 -3°", "delta_e_ev": 0.183}